Conformers (computed, isolated molecules, atoms numbered as in the SMILES, hydrogens last, from a machine-learned potential, ±0.4 kJ/mol):

C[Si](C)(C)C[C@H](O)c1nnn([Si](C)(C)[C@@H](F)S(N)(=O)=O)n1:

conformer	shape	ΔE (kJ/mol)
1	C1-Si2-C5-C6 45°; Si2-C5-C6-O7 -176°; C5-C6-O7-H34 -57°; C5-C6-C8-N9 -113°; N10-N11-Si12-C13 -106°; hydrogen bond N18-H···N21 2.01 Å	0.0
2	C1-Si2-C5-C6 -77°; Si2-C5-C6-O7 -162°; C5-C6-O7-H34 -179°; C5-C6-C8-N9 -170°; N10-N11-Si12-C13 19°	3.6
3	C1-Si2-C5-C6 72°; Si2-C5-C6-O7 63°; C5-C6-O7-H34 -145°; C5-C6-C8-N9 129°; N10-N11-Si12-C13 17°; hydrogen bond O7-H···N9 2.16 Å	5.0
4	C1-Si2-C5-C6 -159°; Si2-C5-C6-O7 -54°; C5-C6-O7-H34 -153°; C5-C6-C8-N9 -46°; N10-N11-Si12-C13 153°; hydrogen bond O7-H···N21 2.23 Å	5.1
5	C1-Si2-C5-C6 55°; Si2-C5-C6-O7 -174°; C5-C6-O7-H34 176°; C5-C6-C8-N9 -134°; N10-N11-Si12-C13 143°	6.6

C=C/C=C(/C(=O)C(F)F)c1ccc([N+](=O)[O-])cc1:

conformer	shape	ΔE (kJ/mol)
1	C1-C2-C3-C4 -180°; C3-C4-C5-O6 179°; C4-C5-C7-F8 -59°; C3-C4-C10-C11 -91°; C12-C13-N14-O15 -179°	0.0
2	C1-C2-C3-C4 -180°; C3-C4-C5-O6 0°; C4-C5-C7-F8 60°; C3-C4-C10-C11 -89°; C12-C13-N14-O15 0°	4.0
3	C1-C2-C3-C4 -177°; C3-C4-C5-O6 175°; C4-C5-C7-F8 -180°; C3-C4-C10-C11 -124°; C12-C13-N14-O15 -178°	6.6
4	C1-C2-C3-C4 -179°; C3-C4-C5-O6 16°; C4-C5-C7-F8 60°; C3-C4-C10-C11 -105°; C12-C13-N14-O15 1°	8.9
5	C1-C2-C3-C4 -179°; C3-C4-C5-O6 -5°; C4-C5-C7-F8 -73°; C3-C4-C10-C11 -101°; C12-C13-N14-O15 1°	9.2